Bond dissociation enthalpies, calculated (gas phase, 298.15 K, machine-learned potential, ±0.6 kcal/mol):

**CS(=O)(=O)CNC(=O)OCBr**

bond: radicals formed, bond dissociation enthalpy (kcal/mol)
N-H: CS(=O)(=O)C[N]C(=O)OCBr + [H] (hydrogen atom), 112.7
C-H: [CH2]S(=O)(=O)CNC(=O)OCBr + [H] (hydrogen atom), 104.7
C-N: CS(=O)(=O)C[NH] + O=[C]OCBr, 104.6
C-N: [CH2]S(C)(=O)=O + [NH]C(=O)OCBr, 101.0
C-H: CS(=O)(=O)CNC(=O)O[CH]Br + [H] (hydrogen atom), 100.6
C-O: CS(=O)(=O)CN[C]=O + [O]CBr, 97.9
C-H: CS(=O)(=O)[CH]NC(=O)OCBr + [H] (hydrogen atom), 94.6
C-O: CS(=O)(=O)CNC([O])=O + [CH2]Br, 89.2
C-S: [CH3] (methyl radical) + O=C(NC[S](=O)=O)OCBr, 73.2
C-Br: [CH2]OC(=O)NCS(C)(=O)=O + [Br] (bromine atom), 68.9
C-S: C[S](=O)=O + [CH2]NC(=O)OCBr, 66.3

**CS(=O)(=O)CNC(=O)OCC(F)(F)F**

C-F: CS(=O)(=O)CNC(=O)OC[C](F)F + [F] (fluorine atom), 126.8
N-H: CS(=O)(=O)C[N]C(=O)OCC(F)(F)F + [H] (hydrogen atom), 110.6
C-H: [CH2]S(=O)(=O)CNC(=O)OCC(F)(F)F + [H] (hydrogen atom), 104.6
C-N: CS(=O)(=O)C[NH] + O=[C]OCC(F)(F)F, 104.5
C-O: CS(=O)(=O)CN[C]=O + [O]CC(F)(F)F, 100.8
C-H: CS(=O)(=O)CNC(=O)O[CH]C(F)(F)F + [H] (hydrogen atom), 100.7
C-N: [CH2]S(C)(=O)=O + [NH]C(=O)OCC(F)(F)F, 100.5
C-C: [CH2]OC(=O)NCS(C)(=O)=O + F[C](F)F, 96.7
C-H: CS(=O)(=O)[CH]NC(=O)OCC(F)(F)F + [H] (hydrogen atom), 94.8
C-O: CS(=O)(=O)CNC([O])=O + [CH2]C(F)(F)F, 89.8
C-S: [CH3] (methyl radical) + O=C(NC[S](=O)=O)OCC(F)(F)F, 72.8
C-S: C[S](=O)=O + [CH2]NC(=O)OCC(F)(F)F, 66.2

**CS(=O)(=O)CNC(=O)OCC1CC1**

N-H: CS(=O)(=O)C[N]C(=O)OCC1CC1 + [H] (hydrogen atom), 111.2
C-H: CS(=O)(=O)CNC(=O)OCC1[CH]C1 + [H] (hydrogen atom), 109.1
C-H: CS(=O)(=O)CNC(=O)OC[C]1CC1 + [H] (hydrogen atom), 107.6
C-H: [CH2]S(=O)(=O)CNC(=O)OCC1CC1 + [H] (hydrogen atom), 104.4
C-N: CS(=O)(=O)C[NH] + O=[C]OCC1CC1, 102.8
C-O: CS(=O)(=O)CN[C]=O + [O]CC1CC1, 101.2
C-N: [CH2]S(C)(=O)=O + [NH]C(=O)OCC1CC1, 99.7
C-C: [CH2]OC(=O)NCS(C)(=O)=O + [CH]1CC1, 99.7
C-H: CS(=O)(=O)CNC(=O)O[CH]C1CC1 + [H] (hydrogen atom), 97.5
C-H: CS(=O)(=O)[CH]NC(=O)OCC1CC1 + [H] (hydrogen atom), 93.5
C-O: CS(=O)(=O)CNC([O])=O + [CH2]C1CC1, 89.5
C-S: [CH3] (methyl radical) + O=C(NC[S](=O)=O)OCC1CC1, 71.9
C-S: C[S](=O)=O + [CH2]NC(=O)OCC1CC1, 66.3